Computed electron affinities of radicals (isolated molecules, 298.15 K, ±0.6 kcal/mol):

radical	anion	electron affinity (kcal/mol)
CC(CCF)OC(=O)[CH]S	CC(CCF)OC(=O)[CH-]S	43.5
CC(CCF)OC(=O)C[S]	CC(CCF)OC(=O)C[S-]	58.6
CSc1cccc([N]C(=O)CS)c1	CSc1cccc([N-]C(=O)CS)c1	70.7
CSc1cccc(NC(=O)[CH]S)c1	CSc1cccc(NC(=O)[CH-]S)c1	52.6
CSc1cccc(NC(=O)C[S])c1	CSc1cccc(NC(=O)C[S-])c1	67.9
CC[CH]C(=O)NCC(C)(C)C	CC[CH-]C(=O)NCC(C)(C)C	33.1
CCCC(=O)[N]CC(C)(C)C	CCCC(=O)[N-]CC(C)(C)C	62.9
CN(C)C1([N]C(=O)N(N)c2n[nH]nc2C#CF)CC1	CN(C)C1([N-]C(=O)N(N)c2n[nH]nc2C#CF)CC1	63.3
CN(C)C1(NC(=O)N([NH])c2n[nH]nc2C#CF)CC1	CN(C)C1(NC(=O)N([NH-])c2n[nH]nc2C#CF)CC1	34.3
CN(C)C1(NC(=O)N(N)C2=N[N]N=C2C#CF)CC1	CN(C)C1(NC(=O)N(N)c2n[n-]nc2C#CF)CC1	80.0